Enthalpies of homolysis, computed (isolated molecules, 298.15 K, from a machine-learned potential, ±2 kJ/mol)

**CC(=O)CC(=CC(=O)O)C1CC1**

bond: radicals formed, enthalpy of homolysis (kJ/mol)
C-H: CC(=O)CC(=[C]C(=O)O)C1CC1 + [H] (hydrogen atom), 472
C-O: CC(=O)CC(=C[C]=O)C1CC1 + [OH] (hydroxyl radical), 463
C-C: CC(=O)C[C]=CC(=O)O + [CH]1CC1, 462
O-H: CC(=O)CC(=CC([O])=O)C1CC1 + [H] (hydrogen atom), 460
C-H: CC(=O)CC(=CC(=O)O)C1[CH]C1 + [H] (hydrogen atom), 455
C-C: [CH]=C(CC(C)=O)C1CC1 + O=[C]O, 450
C-H: [CH2]C(=O)CC(=CC(=O)O)C1CC1 + [H] (hydrogen atom), 407
C-C: [CH2]C(C)=O + O=C(O)C=[C]C1CC1, 390
C-H: CC(=O)CC(=CC(=O)O)[C]1CC1 + [H] (hydrogen atom), 390
C-H: CC(=O)[CH]C(=CC(=O)O)C1CC1 + [H] (hydrogen atom), 380
C-C: [CH3] (methyl radical) + O=[C]CC(=CC(=O)O)C1CC1, 359
C-C: C[C]=O (acetyl radical) + [CH2]C(=CC(=O)O)C1CC1, 295

**CC(C)c1c(O)cccc1Br**

C-H: CC(C)c1c(Br)[c]ccc1O + [H] (hydrogen atom), 478
C-H: CC(C)c1c(O)[c]ccc1Br + [H] (hydrogen atom), 474
C-H: CC(C)c1c(O)c[c]cc1Br + [H] (hydrogen atom), 473
C-O: CC(C)c1[c]cccc1Br + [OH] (hydroxyl radical), 453
C-H: [CH2]C(C)c1c(O)cccc1Br + [H] (hydrogen atom), 426
C-C: C[CH]C (isopropyl radical) + Oc1[c]c(Br)ccc1, 422
C-H: C[C](C)c1c(O)cccc1Br + [H] (hydrogen atom), 387
O-H: CC(C)c1c([O])cccc1Br + [H] (hydrogen atom), 359
C-Br: CC(C)c1[c]cccc1O + [Br] (bromine atom), 335
C-C: [CH3] (methyl radical) + C[CH]c1c(O)cccc1Br, 323